## Calculated geometry and vibrations (isolated molecules, Å, at the energy minimum)

### C=C[C@H]1CN1C(=O)O, C5H7NO2

15
C5H7NO2
C -0.4527 -0.9920 1.5360
C 1.1739 0.8133 -1.1924
H -1.7042 1.2197 0.7658
N -0.4181 -0.4571 0.2600
H 1.6175 1.7773 -1.4095
C -1.1555 0.7600 -0.0446
C 0.3427 0.7512 0.0311
H 0.7665 1.2057 0.9190
H 0.9434 -1.1871 -1.7844
H 1.9792 -0.1199 -2.8940
C 1.3768 -0.2218 -2.0040
O -1.7050 -1.3747 1.8566
H -1.6279 0.7733 -1.0156
H -1.6357 -1.7927 2.7221
O 0.4992 -1.1553 2.2538

Harmonic vibrations (cm^-1): 60, 94, 160, 173, 275, 348, 486, 578, 590, 623, 668, 790, 818, 822, 955, 960, 1012, 1019, 1060, 1089, 1120, 1138, 1164, 1198, 1287, 1323, 1409, 1440, 1468, 1518, 1694, 1808, 3132, 3150, 3157, 3173, 3234, 3254, 3802
Zero-point energy: 74.4 kcal/mol
Entropy at 298.15 K (vibrations below 60 cm^-1 counted as 60): 367.6 J/(mol K)
Rotational constants (GHz): 4.414, 1.345, 1.209

### O=C(/C=C/CCl)OCc1ccc(Cl)cc1, C11H10Cl2O2

25
C11H10Cl2O2
O -0.6962 0.0121 -1.3670
C 0.1427 -2.0371 1.1146
C -1.5111 3.1606 0.0623
C -1.4037 4.6348 -0.1152
H -2.3947 5.0806 -0.1682
O -1.8108 0.3807 0.5566
C 0.3114 -1.9058 -0.2628
C -1.2383 0.7981 -0.4210
C -0.8046 -1.4087 -1.1322
C 2.5954 -2.6768 -0.0412
H -0.8802 5.0776 0.7295
Cl 3.7054 -3.3625 2.3203
Cl -0.5331 5.1324 -1.5827
H 1.0599 -2.5914 2.9830
H -0.7470 -1.8470 -2.1245
H -0.5075 2.4616 -1.6657
C 1.5430 -2.2297 -0.8290
C 1.1853 -2.4858 1.9159
H -0.8060 -1.7737 1.5601
H -2.0327 2.8416 0.9588
C -1.0382 2.2239 -0.7567
H -1.7744 -1.6192 -0.6888
H 3.5499 -2.9317 -0.4766
C 2.4031 -2.8002 1.3284
H 1.6824 -2.1342 -1.8979

Harmonic vibrations (cm^-1): 19, 22, 40, 70, 95, 98, 149, 189, 214, 239, 247, 313, 325, 386, 414, 418, 467, 520, 562, 643, 665, 688, 719, 741, 764, 822, 840, 844, 866, 935, 955, 970, 988, 998, 1004, 1026, 1037, 1050, 1119, 1126, 1194, 1199, 1208, 1245, 1284, 1302, 1317, 1320, 1346, 1350, 1411, 1442, 1473, 1497, 1533, 1624, 1649, 1720, 1775, 3076, 3090, 3125, 3151, 3158, 3182, 3201, 3214, 3216, 3224
Zero-point energy: 117.4 kcal/mol
Entropy at 298.15 K (vibrations below 60 cm^-1 counted as 60): 513.2 J/(mol K)
Rotational constants (GHz): 0.928, 0.157, 0.150

### NCOC[C@]12C[C@H](/N=N/c3cnccn3)CC[C@H]1COS2, C13H19N5O2S

40
C13H19N5O2S
C -0.3578 -0.4976 -1.0933
N -2.1569 1.9770 -4.4575
N -2.4867 4.2459 -2.8394
H 2.4811 -0.0910 4.3705
O 1.2363 0.0560 2.7356
C -1.3226 -1.4607 -0.4197
H 0.0899 -2.0476 2.0607
H 2.8562 0.2567 1.4620
C 1.5114 -3.4641 1.2383
H 0.4099 1.9584 4.2947
H -0.0809 -3.1714 -0.7638
C -1.7119 2.0277 -3.2104
C 0.6694 -0.0038 -0.0867
H 2.5689 1.4405 3.4754
H 2.1806 -3.3376 2.0929
H -3.4835 5.0612 -4.4545
H 1.0067 -4.4259 1.3141
N -1.1070 0.6739 -1.5493
H 0.1254 -0.9765 -1.9479
H 2.7667 -1.2753 2.3350
C 2.1642 -0.5099 1.8348
O 2.2665 -3.5042 0.0271
H -3.1840 3.0399 -5.8965
C 1.4135 -1.1193 0.6504
C -1.8603 3.1580 -2.4020
H -2.0894 -1.7705 -1.1304
C -2.9650 4.1870 -4.0855
H 0.1538 0.6011 0.6620
H -1.8238 -0.9451 0.4037
C 1.8913 0.6668 3.8469
C 0.5359 -2.3041 1.0977
N -1.0078 0.8598 -2.7759
S 2.6513 -1.9326 -0.4269
C -2.7998 3.0643 -4.8857
N 0.9632 1.2485 4.7525
H 1.3952 0.6468 -0.5817
H 0.3336 0.5504 5.1215
H -1.2287 -3.3867 0.5472
C -0.5498 -2.6685 0.0850
H -1.4551 3.1723 -1.4009

Harmonic vibrations (cm^-1): 16, 26, 38, 49, 63, 70, 85, 101, 125, 152, 179, 220, 222, 236, 263, 285, 304, 322, 359, 363, 391, 412, 426, 456, 501, 503, 518, 558, 575, 605, 625, 675, 691, 715, 729, 774, 795, 832, 860, 862, 879, 924, 935, 943, 950, 957, 975, 994, 996, 1030, 1032, 1046, 1052, 1071, 1077, 1104, 1109, 1128, 1144, 1160, 1188, 1193, 1197, 1207, 1208, 1245, 1252, 1258, 1263, 1273, 1307, 1315, 1318, 1320, 1344, 1358, 1368, 1383, 1393, 1394, 1403, 1406, 1428, 1446, 1490, 1498, 1503, 1504, 1506, 1522, 1532, 1568, 1593, 1618, 1679, 2982, 3012, 3025, 3030, 3034, 3038, 3040, 3054, 3056, 3066, 3084, 3087, 3095, 3108, 3182, 3199, 3209, 3528, 3616
Zero-point energy: 206.4 kcal/mol
Entropy at 298.15 K (vibrations below 60 cm^-1 counted as 60): 609.5 J/(mol K)
Rotational constants (GHz): 0.443, 0.134, 0.113

### CC(=O)NN(CC(=O)O)C(=O)O, C5H8N2O5

20
C5H8N2O5
H 1.1652 -1.1473 2.2036
H -0.5179 -0.6301 2.0859
O 1.3932 1.0747 3.2995
N 0.4695 -0.6443 0.2886
C -2.3777 0.0211 -1.9586
O 1.5802 -0.7215 -1.7032
C 1.5864 -0.5923 -0.5050
O 2.6806 -0.4007 0.2489
N -0.7317 -0.7939 -0.3684
H -2.0595 0.3634 -2.9407
O 0.6930 1.9781 1.3992
C 0.9113 0.9495 2.2073
H 0.1970 1.7230 0.5915
H -0.8599 -1.6883 -0.8140
H 3.4238 -0.3504 -0.3621
H -3.2536 0.5941 -1.6667
C 0.4914 -0.4416 1.7266
C -1.2696 0.3073 -0.9914
H -2.6316 -1.0345 -2.0086
O -0.8900 1.4335 -0.7323

Harmonic vibrations (cm^-1): 12, 50, 69, 83, 108, 113, 160, 219, 290, 322, 384, 406, 425, 520, 531, 534, 566, 611, 652, 668, 732, 776, 846, 861, 892, 962, 1000, 1034, 1062, 1157, 1199, 1264, 1288, 1309, 1356, 1377, 1407, 1418, 1452, 1479, 1491, 1497, 1536, 1763, 1815, 1834, 3065, 3094, 3152, 3153, 3159, 3424, 3598, 3811
Zero-point energy: 94.3 kcal/mol
Entropy at 298.15 K (vibrations below 60 cm^-1 counted as 60): 463.3 J/(mol K)
Rotational constants (GHz): 1.367, 0.755, 0.586

### C#CCCSSCc1ccco1, C9H10OS2

22
C9H10OS2
S 0.1540 -0.8944 -2.5329
C -1.5507 1.8923 0.8963
O 0.0249 1.7852 -0.6826
S -0.6278 -2.1371 -1.1352
H -0.5766 1.2242 -3.2359
C 2.7271 -0.8869 2.6808
H 3.1410 -0.5417 3.5952
H 1.9309 -2.8030 0.2266
C 0.1607 -1.5903 0.4066
C 1.6764 -1.7554 0.3889
H -2.0468 2.1128 1.8242
C 2.2712 -1.2853 1.6382
H 2.0871 -1.1863 -0.4462
C -0.9890 0.5384 -2.4942
C -1.0903 1.1705 -1.1670
H -0.2875 -2.2249 1.1731
H -3.0669 0.7848 -0.3578
H 0.5124 2.7268 1.0936
C -2.0843 1.2064 -0.2419
H -1.9723 0.2102 -2.8203
H -0.1189 -0.5605 0.6174
C -0.2747 2.2142 0.5731

Harmonic vibrations (cm^-1): 21, 47, 60, 77, 98, 134, 168, 190, 234, 324, 335, 345, 369, 463, 527, 608, 623, 642, 651, 716, 721, 735, 753, 762, 822, 872, 881, 901, 955, 956, 994, 1030, 1055, 1098, 1151, 1174, 1186, 1235, 1244, 1274, 1291, 1310, 1355, 1425, 1451, 1468, 1487, 1545, 1638, 2173, 3050, 3059, 3062, 3096, 3134, 3134, 3259, 3270, 3293, 3463
Zero-point energy: 104.9 kcal/mol
Entropy at 298.15 K (vibrations below 60 cm^-1 counted as 60): 478.3 J/(mol K)
Rotational constants (GHz): 0.800, 0.644, 0.433

### ClCCCCBr, C4H8BrCl

14
C4H8BrCl
C -1.1548 0.9779 0.5161
H 0.8561 -1.8176 -1.6325
Br -1.2555 2.1503 -1.0420
H -1.7831 0.1250 0.2792
Cl -0.1276 -2.5511 0.3621
C 0.2679 0.5781 0.8398
H 0.2155 -0.0760 1.7134
H -0.6851 -1.0152 -1.3198
H -1.6071 1.5408 1.3250
C 1.0062 -0.1398 -0.2834
H 1.9737 -0.4777 0.0886
H 0.8358 1.4618 1.1307
H 1.1976 0.5591 -1.1003
C 0.2604 -1.3156 -0.8769

Harmonic vibrations (cm^-1): 40, 92, 159, 260, 284, 377, 503, 591, 676, 772, 814, 926, 957, 1009, 1051, 1129, 1141, 1174, 1238, 1284, 1317, 1338, 1398, 1402, 1477, 1484, 1487, 1512, 3044, 3048, 3090, 3093, 3102, 3108, 3155, 3169
Zero-point energy: 72.5 kcal/mol
Entropy at 298.15 K (vibrations below 60 cm^-1 counted as 60): 369.3 J/(mol K)
Rotational constants (GHz): 4.415, 0.676, 0.670